# Computed effects of one substituent (isolated molecules, 298.15 K, ±0.02 eV)

## Bond dissociation enthalpy

substituent,molecule,product,bond dissociation enthalpy (eV)
cyclopropyl,CC(=O)NCC1CC1,[CH3] + O=[C]NCC1CC1,3.818
tert-butyl,CC(=O)NCC(C)(C)C,[CH3] + CC(C)(C)CN[C]=O,3.818
ethyl,CCCNC(C)=O,CCCN[C]=O + [CH3],3.819
cyclobutyl,CC(=O)NCC1CCC1,[CH3] + O=[C]NCC1CCC1,3.820
trimethylsilyl,CC(=O)NC[Si](C)(C)C,[CH3] + C[Si](C)(C)CN[C]=O,3.821
methoxy,COCNC(C)=O,COCN[C]=O + [CH3],3.823
H,N-methylacetamide (CNC(C)=O),CN[C]=O + [CH3],3.823
allyl,C=CCCNC(C)=O,C=CCCN[C]=O + [CH3],3.827
dimethylphosphino,CC(=O)NCP(C)C,[CH3] + CP(C)CN[C]=O,3.827
4-aminophenyl,CC(=O)NCc1ccc(N)cc1,[CH3] + Nc1ccc(CN[C]=O)cc1,3.827
methoxymethyl,COCCNC(C)=O,COCCN[C]=O + [CH3],3.829
4-methoxyphenyl,COc1ccc(CNC(C)=O)cc1,COc1ccc(CN[C]=O)cc1 + [CH3],3.830
4-methylphenyl,CC(=O)NCc1ccc(C)cc1,[CH3] + Cc1ccc(CN[C]=O)cc1,3.832
silyl,CC(=O)NC[SiH3],[CH3] + O=[C]NC[SiH3],3.832
phenyl,CC(=O)NCc1ccccc1,[CH3] + O=[C]NCc1ccccc1,3.837
2-furyl,CC(=O)NCc1ccco1,[CH3] + O=[C]NCc1ccco1,3.840
oxiranyl,CC(=O)NCC1CO1,[CH3] + O=[C]NCC1CO1,3.845
2-thienyl,CC(=O)NCc1cccs1,[CH3] + O=[C]NCc1cccs1,3.845
ethynyl,C#CCNC(C)=O,C#CCN[C]=O + [CH3],3.849
4-chlorophenyl,CC(=O)NCc1ccc(Cl)cc1,[CH3] + O=[C]NCc1ccc(Cl)cc1,3.851
carboxymethyl,CC(=O)NCCC(=O)O,[CH3] + O=[C]NCCC(=O)O,3.852
propargyl,C#CCCNC(C)=O,C#CCCN[C]=O + [CH3],3.853
4-(trifluoromethyl)phenyl,CC(=O)NCc1ccc(C(F)(F)F)cc1,[CH3] + O=[C]NCc1ccc(C(F)(F)F)cc1,3.859
fluoro,CC(=O)NCF,[CH3] + O=[C]NCF,3.862
acetoxy,CC(=O)NCOC(C)=O,[CH3] + CC(=O)OCN[C]=O,3.864
4-cyanophenyl,CC(=O)NCc1ccc(C#N)cc1,[CH3] + N#Cc1ccc(CN[C]=O)cc1,3.866
acetyl,CC(=O)CNC(C)=O,CC(=O)CN[C]=O + [CH3],3.866
methoxycarbonyl,COC(=O)CNC(C)=O,COC(=O)CN[C]=O + [CH3],3.867
chloromethyl,CC(=O)NCCCl,[CH3] + O=[C]NCCCl,3.870
4-nitrophenyl,CC(=O)NCc1ccc([N+](=O)[O-])cc1,[CH3] + O=[C]NCc1ccc([N+](=O)[O-])cc1,3.871
phenoxy,CC(=O)NCOc1ccccc1,[CH3] + O=[C]NCOc1ccccc1,3.871
acetamido,CC(=O)NCNC(C)=O,[CH3] + CC(=O)NCN[C]=O,3.878
difluoromethyl,CC(=O)NCC(F)F,[CH3] + O=[C]NCC(F)F,3.885
trifluoromethyl,CC(=O)NCC(F)(F)F,[CH3] + O=[C]NCC(F)(F)F,3.891
hydroxy,CC(=O)NCO,[CH3] + O=[C]NCO,3.893
methylsulfinyl,CC(=O)NCS(C)=O,[CH3] + CS(=O)CN[C]=O,3.897
cyanomethyl,CC(=O)NCCC#N,[CH3] + N#CCCN[C]=O,3.898
bromo,CC(=O)NCBr,[CH3] + O=[C]NCBr,3.898
dihydroxyboryl,CC(=O)NCB(O)O,[CH3] + O=[C]NCB(O)O,3.927
nitro,CC(=O)NC[N+](=O)[O-],[CH3] + O=[C]NC[N+](=O)[O-],3.959

substituent,molecule,product,bond dissociation enthalpy (eV)
silyl,CC(=O)CC[SiH3],CC(=O)[CH]C[SiH3] + [H],3.846
2-hydroxyethyl,CC(=O)CCCCO,CC(=O)[CH]CCCO + [H],3.922
dimethylphosphoryl,CC(=O)CCP(C)(C)=O,CC(=O)[CH]CP(C)(C)=O + [H],3.939
carbamoyl,CC(=O)CCC(N)=O,CC(=O)[CH]CC(N)=O + [H],3.961
H,2-butanone (CCC(C)=O),C[CH]C(C)=O + [H],3.965
mercapto,CC(=O)CCS,CC(=O)[CH]CS + [H],3.976
phosphono,CC(=O)CCP(=O)(O)O,CC(=O)[CH]CP(=O)(O)O + [H],3.983
phenyl,CC(=O)CCc1ccccc1,CC(=O)[CH]Cc1ccccc1 + [H],3.984
benzyl,CC(=O)CCCc1ccccc1,CC(=O)[CH]CCc1ccccc1 + [H],4.009
aminomethyl,CC(=O)CCCN,CC(=O)[CH]CCN + [H],4.022
methoxy,COCCC(C)=O,COC[CH]C(C)=O + [H],4.034
chloro,CC(=O)CCCl,CC(=O)[CH]CCl + [H],4.044
ethynyl,C#CCCC(C)=O,C#CC[CH]C(C)=O + [H],4.044
cyanomethyl,CC(=O)CCCC#N,CC(=O)[CH]CCC#N + [H],4.051
fluoro,CC(=O)CCF,CC(=O)[CH]CF + [H],4.059
formyl,CC(=O)CCC=O,CC(=O)[CH]CC=O + [H],4.061
azido,CC(=O)CCN=[N+]=[N-],CC(=O)[CH]CN=[N+]=[N-] + [H],4.070
nitro,CC(=O)CC[N+](=O)[O-],CC(=O)[CH]C[N+](=O)[O-] + [H],4.133
methylsulfonyloxy,CC(=O)CCOS(C)(=O)=O,CC(=O)[CH]COS(C)(=O)=O + [H],4.150

## Hydrolysis of the C(=O)-N bond with O

substituent,molecule,product,reaction enthalpy (eV)
trimethylsilyl,CN(C)C(=O)C[Si](C)(C)C,CNC + C[Si](C)(C)CC(=O)O,0.213
tert-butyl,CN(C)C(=O)CC(C)(C)C,CC(C)(C)CC(=O)O + CNC,0.214
methyl,CCC(=O)N(C)C,CCC(=O)O + CNC,0.226
ethyl,CCCC(=O)N(C)C,CCCC(=O)O + CNC,0.227
cyclobutyl,CN(C)C(=O)CC1CCC1,CNC + O=C(O)CC1CCC1,0.236
dimethylamino,CN(C)CC(=O)N(C)C,CN(C)CC(=O)O + CNC,0.244
allyl,C=CCCC(=O)N(C)C,C=CCCC(=O)O + CNC,0.245
dimethylphosphino,CN(C)C(=O)CP(C)C,CNC + CP(C)CC(=O)O,0.255
aminomethyl,CN(C)C(=O)CCN,CNC + NCCC(=O)O,0.261
propargyl,C#CCCC(=O)N(C)C,C#CCCC(=O)O + CNC,0.267
carboxymethyl,CN(C)C(=O)CCC(=O)O,CNC + O=C(O)CCC(=O)O,0.267
fluoromethyl,CN(C)C(=O)CCF,CNC + O=C(O)CCF,0.285
benzyl,CN(C)C(=O)CCc1ccccc1,CNC + O=C(O)CCc1ccccc1,0.286
oxiranyl,CN(C)C(=O)CC1CO1,CNC + O=C(O)CC1CO1,0.286
2-oxopropyl,CC(=O)CCC(=O)N(C)C,CC(=O)CCC(=O)O + CNC,0.288
chloromethyl,CN(C)C(=O)CCCl,CNC + O=C(O)CCCl,0.290
2-hydroxyethyl,CN(C)C(=O)CCCO,CNC + O=C(O)CCCO,0.291
silyl,CN(C)C(=O)C[SiH3],CNC + O=C(O)C[SiH3],0.292
methoxycarbonyl,COC(=O)CC(=O)N(C)C,CNC + COC(=O)CC(=O)O,0.295
methoxy,COCC(=O)N(C)C,CNC + COCC(=O)O,0.296
4-methoxyphenyl,COc1ccc(CC(=O)N(C)C)cc1,CNC + COc1ccc(CC(=O)O)cc1,0.299
4-methylphenyl,Cc1ccc(CC(=O)N(C)C)cc1,CNC + Cc1ccc(CC(=O)O)cc1,0.302
4-fluorophenyl,CN(C)C(=O)Cc1ccc(F)cc1,CNC + O=C(O)Cc1ccc(F)cc1,0.303
cyanomethyl,CN(C)C(=O)CCC#N,CNC + N#CCCC(=O)O,0.307
4-chlorophenyl,CN(C)C(=O)Cc1ccc(Cl)cc1,CNC + O=C(O)Cc1ccc(Cl)cc1,0.308
propynyl,CC#CCC(=O)N(C)C,CC#CCC(=O)O + CNC,0.308
4-(trifluoromethyl)phenyl,CN(C)C(=O)Cc1ccc(C(F)(F)F)cc1,CNC + O=C(O)Cc1ccc(C(F)(F)F)cc1,0.313
mercapto,CN(C)C(=O)CS,CNC + O=C(O)CS,0.315
formyl,CN(C)C(=O)CC=O,CNC + O=CCC(=O)O,0.317
2-thienyl,CN(C)C(=O)Cc1cccs1,CNC + O=C(O)Cc1cccs1,0.317
4-nitrophenyl,CN(C)C(=O)Cc1ccc([N+](=O)[O-])cc1,CNC + O=C(O)Cc1ccc([N+](=O)[O-])cc1,0.318
methylthio,CSCC(=O)N(C)C,CNC + CSCC(=O)O,0.319
ethynyl,C#CCC(=O)N(C)C,C#CCC(=O)O + CNC,0.321
dihydroxyboryl,CN(C)C(=O)CB(O)O,CNC + O=C(O)CB(O)O,0.325
trifluoromethoxy,CN(C)C(=O)COC(F)(F)F,CNC + O=C(O)COC(F)(F)F,0.327
acetyl,CC(=O)CC(=O)N(C)C,CC(=O)CC(=O)O + CNC,0.340
phenoxy,CN(C)C(=O)COc1ccccc1,CNC + O=C(O)COc1ccccc1,0.371
nitro,CN(C)C(=O)C[N+](=O)[O-],CNC + O=C(O)C[N+](=O)[O-],0.374
carboxy,CN(C)C(=O)CC(=O)O,CNC + O=C(O)CC(=O)O,0.412
methylsulfonyl,CN(C)C(=O)CS(C)(=O)=O,CNC + CS(=O)(=O)CC(=O)O,0.423